Conformers, computed (gas phase, atoms numbered as in the SMILES, hydrogens last, from a machine-learned potential, ±0.4 kJ/mol)

**COB(O)c1cc(C(=O)OC)nnc1CCNc1nnsn1**

{"conformer": "1", "shape": "C1-O2-B3-O4 -4°; O2-B3-O4-H26 2°; O2-B3-C5-C6 11°; C6-C7-C8-O9 0°; C7-C8-O10-C11 179°", "delta_e_kj_per_mol": 0.00}
{"conformer": "2", "shape": "C1-O2-B3-O4 -1°; O2-B3-O4-H26 0°; O2-B3-C5-C6 -8°; C6-C7-C8-O9 0°; C7-C8-O10-C11 179°; hydrogen bond N17-H···N13 2.27 Å", "delta_e_kj_per_mol": 3.42}
{"conformer": "3", "shape": "C1-O2-B3-O4 -177°; O2-B3-O4-H26 0°; O2-B3-C5-C6 52°; C6-C7-C8-O9 -3°; C7-C8-O10-C11 179°", "delta_e_kj_per_mol": 5.46}
{"conformer": "4", "shape": "C1-O2-B3-O4 177°; O2-B3-O4-H26 175°; O2-B3-C5-C6 114°; C6-C7-C8-O9 180°; C7-C8-O10-C11 180°", "delta_e_kj_per_mol": 11.31}
{"conformer": "5", "shape": "C1-O2-B3-O4 1°; O2-B3-O4-H26 177°; O2-B3-C5-C6 152°; C6-C7-C8-O9 1°; C7-C8-O10-C11 -180°", "delta_e_kj_per_mol": 12.36}

**COB(O)c1cc(C)c(S(=O)(=O)Nc2ccc(C(C)=O)nc2)nn1**

{"conformer": "1", "shape": "C1-O2-B3-O4 0°; O2-B3-O4-H28 180°; O2-B3-C5-C6 1°; C7-C9-S10-O11 -34°; C9-S10-N13-C14 62°; hydrogen bond O4-H···N24 2.26 Å", "delta_e_kj_per_mol": 0.00}
{"conformer": "2", "shape": "C1-O2-B3-O4 176°; O2-B3-O4-H28 0°; O2-B3-C5-C6 164°; C7-C9-S10-O11 84°; C9-S10-N13-C14 67°", "delta_e_kj_per_mol": 1.63}
{"conformer": "3", "shape": "C1-O2-B3-O4 -179°; O2-B3-O4-H28 179°; O2-B3-C5-C6 3°; C7-C9-S10-O11 82°; C9-S10-N13-C14 68°; hydrogen bond O4-H···N24 2.10 Å", "delta_e_kj_per_mol": 11.98}
{"conformer": "4", "shape": "C1-O2-B3-O4 0°; O2-B3-O4-H28 0°; O2-B3-C5-C6 179°; C7-C9-S10-O11 85°; C9-S10-N13-C14 68°", "delta_e_kj_per_mol": 12.90}
{"conformer": "5", "shape": "C1-O2-B3-O4 177°; O2-B3-O4-H28 175°; O2-B3-C5-C6 135°; C7-C9-S10-O11 -48°; C9-S10-N13-C14 67°", "delta_e_kj_per_mol": 21.12}

**COB(O)c1ccc(OC(F)(F)F)cc1**

{"conformer": "1", "shape": "C1-O2-B3-O4 0°; O2-B3-O4-H19 -179°; O2-B3-C5-C6 -177°; C7-C8-O9-C10 5°; C8-O9-C10-F11 -63°", "delta_e_kj_per_mol": 0.00}
{"conformer": "2", "shape": "C1-O2-B3-O4 -1°; O2-B3-O4-H19 0°; O2-B3-C5-C6 179°; C7-C8-O9-C10 -2°; C8-O9-C10-F11 62°", "delta_e_kj_per_mol": 3.44}
{"conformer": "3", "shape": "C1-O2-B3-O4 0°; O2-B3-O4-H19 0°; O2-B3-C5-C6 0°; C7-C8-O9-C10 8°; C8-O9-C10-F11 57°", "delta_e_kj_per_mol": 3.48}
{"conformer": "4", "shape": "C1-O2-B3-O4 171°; O2-B3-O4-H19 -2°; O2-B3-C5-C6 -31°; C7-C8-O9-C10 -1°; C8-O9-C10-F11 61°", "delta_e_kj_per_mol": 8.60}
{"conformer": "5", "shape": "C1-O2-B3-O4 -172°; O2-B3-O4-H19 -174°; O2-B3-C5-C6 -136°; C7-C8-O9-C10 4°; C8-O9-C10-F11 59°", "delta_e_kj_per_mol": 18.31}